Conformers of NC[C@@H]1Nc2ncncc2[C@@H]1NO (calculated, gas phase, atoms numbered as in the SMILES, hydrogens last, from a machine-learned potential, ±0.4 kJ/mol):

conformer: shape | relative energy (kJ/mol)
- 1: H14-N1-C2-C3 180°; N1-C2-C3-N4 63°; C10-C11-N12-O13 -177°; C11-N12-O13-H24 -123°; hydrogen bond N12-H···N1 2.21 Å | 0.0
- 2: H14-N1-C2-C3 -76°; N1-C2-C3-N4 -58°; C10-C11-N12-O13 -174°; C11-N12-O13-H24 -123° | 3.7
- 3: H14-N1-C2-C3 -78°; N1-C2-C3-N4 178°; C10-C11-N12-O13 61°; C11-N12-O13-H24 126° | 6.2
- 4: H14-N1-C2-C3 -75°; N1-C2-C3-N4 -63°; C10-C11-N12-O13 61°; C11-N12-O13-H24 126° | 6.7
- 5: H14-N1-C2-C3 164°; N1-C2-C3-N4 -179°; C10-C11-N12-O13 -43°; C11-N12-O13-H24 -96°; hydrogen bond O13-H···N1 1.90 Å | 8.8